Geometry (calculated, isolated molecules, Å, at the energy minimum)

**CC#C[C@@H]1CC[C@H](c2ccc(N)cc2)C1=O, C14H15NO**

31
CC#C[C@@H]1CC[C@H](c2ccc(N)cc2)C1=O
H -1.07 3.54 3.68
C -1.26 3.05 2.73
H -1.91 1.16 -4.63
H 1.13 -2.42 0.23
O -1.39 -2.00 1.32
C -0.96 0.75 -2.27
C 0.22 -0.81 2.72
C 1.74 -0.82 2.50
H 2.25 -0.09 3.12
C -0.31 -1.47 1.44
N -1.09 0.58 -4.68
H 0.30 -1.65 -4.29
C -0.31 0.55 2.77
H 2.86 -0.78 0.61
C 0.25 -0.90 -0.97
C -0.68 0.07 -3.45
H 2.12 -1.81 2.73
C 0.77 -1.39 0.35
H -1.19 -0.12 -5.40
H -0.79 3.63 1.95
H 1.10 -2.50 -2.12
H -1.54 1.67 -2.30
H -0.74 0.82 -0.14
C -0.73 1.68 2.75
H -2.33 3.04 2.56
C 0.53 -1.58 -2.15
C 1.87 -0.54 1.00
C -0.50 0.28 -1.05
H 1.68 0.51 0.80
H -0.11 -1.37 3.59
C 0.07 -1.10 -3.38

Rotational constants (GHz): 0.839, 0.332, 0.274

**FC(F)CC(Br)Br, C3H4Br2F2**

11
FC(F)CC(Br)Br
C -0.55 -0.21 -0.13
Br 1.56 1.03 -1.59
Br -1.34 2.27 -1.25
H 1.34 -1.30 0.12
H -1.45 -0.09 0.48
C 0.02 1.16 -0.44
F 0.72 -0.48 1.82
H -0.83 -0.72 -1.05
F -0.21 -2.26 0.93
H 0.35 1.68 0.45
C 0.41 -1.08 0.64

Rotational constants (GHz): 1.244, 0.692, 0.487

**CCc1cc2cc(/C=N/O)ccc2c(C(=O)O)c1S(N)(=O)=O, C14H14N2O5S**

36
CCc1cc2cc(/C=N/O)ccc2c(C(=O)O)c1S(N)(=O)=O
H 4.02 0.63 -3.22
H -3.19 -1.88 1.46
H -1.50 -0.01 -2.77
O -2.21 0.36 3.74
H 0.99 -0.91 4.97
H -0.34 -1.44 3.97
H 1.56 0.87 3.36
N 2.86 0.41 -4.90
H -2.31 -2.12 2.90
H -0.11 1.04 3.87
H 2.22 0.61 1.29
O 4.08 0.52 -5.56
C 1.88 0.40 -2.73
H 0.41 0.14 -4.29
C 0.19 0.36 1.85
C 2.08 0.49 -1.38
O -3.30 -1.20 -0.50
O -3.62 0.72 1.73
H 1.32 -1.63 3.39
C -1.37 0.13 -0.03
H 3.84 0.45 -6.48
C -1.13 0.19 1.34
O -3.24 0.91 -1.24
C -0.31 0.22 -0.96
C -0.50 0.13 -2.37
C 0.57 0.41 3.31
N -2.97 -1.54 2.40
C -2.74 -0.14 -0.57
C 3.02 0.49 -3.64
C 1.21 0.47 0.92
C 0.56 0.21 -3.23
H 3.09 0.63 -0.99
H -4.13 0.66 -1.52
C 1.00 0.40 -0.47
C 0.64 -0.98 3.94
S -2.57 0.04 2.40

Rotational constants (GHz): 0.534, 0.145, 0.120

**FC(F)c1ccc(C(F)F)nn1, C6H4F4N2**

16
FC(F)c1ccc(C(F)F)nn1
C -0.97 -0.62 0.67
C 0.15 0.40 -1.13
C 1.18 0.59 -0.21
F -2.39 -2.48 0.60
H -1.83 -0.44 -1.30
H -2.00 -1.55 2.33
C -2.15 -1.33 1.27
C 2.46 1.27 -0.61
N 1.13 0.20 1.06
C -0.98 -0.24 -0.67
F 3.03 0.58 -1.63
F 2.18 2.51 -1.08
N 0.04 -0.41 1.51
H 3.16 1.34 0.22
H 0.25 0.74 -2.15
F -3.26 -0.56 1.13

Rotational constants (GHz): 2.648, 0.421, 0.417

**O=S(=O)(N[C@@H]1CCC[C@@H]2CCC[C@H]21)c1cc[nH]c1, C13H20N2O2S**

38
O=S(=O)(N[C@@H]1CCC[C@@H]2CCC[C@H]21)c1cc[nH]c1
H -1.57 1.67 -2.86
H -1.64 -4.10 -2.22
H -1.90 0.04 -1.17
H 0.02 2.02 2.47
C -0.81 -2.75 0.67
H 1.37 -3.20 0.59
H 1.08 0.74 3.01
N -1.05 -0.29 1.76
H 0.83 3.59 0.48
H 2.75 1.34 1.27
S -0.98 -1.87 2.16
N 0.12 -3.78 -1.04
C -0.29 1.11 -0.11
H -0.22 3.28 -1.81
H 2.37 2.75 2.25
C 0.39 -3.22 0.17
C 0.33 2.37 -2.03
C 1.55 2.80 0.24
C -1.23 -3.69 -1.32
H -2.88 -2.83 -0.16
H 2.42 3.28 -0.21
O -2.25 -2.19 2.71
C -1.83 -3.05 -0.27
O 0.24 -2.05 2.88
H 0.79 -4.24 -1.62
H 1.09 2.61 -2.77
C -0.63 1.25 -2.51
H -0.20 0.70 -3.34
H -1.01 1.89 0.18
H 1.65 1.05 -0.98
C -0.85 0.32 -1.29
H -1.96 -0.05 1.38
C 0.77 1.31 2.13
C 1.95 2.05 1.52
H 0.82 -0.42 0.85
H -0.28 -0.60 -1.40
C 0.91 1.82 -0.73
C 0.11 0.36 1.14

Rotational constants (GHz): 0.561, 0.307, 0.236

**O=S(=O)(N[C@@H]1CCC[C@H]2CCC[C@@H]21)c1cc[nH]c1, C13H20N2O2S**

38
O=S(=O)(N[C@@H]1CCC[C@H]2CCC[C@@H]21)c1cc[nH]c1
H 2.80 3.00 1.94
H -1.36 -4.62 -2.93
N -0.22 -0.77 0.89
C 1.91 0.02 -1.20
H 2.21 2.15 -1.29
H 0.08 -0.98 -1.79
H -0.06 2.38 -0.32
S -1.45 -1.81 1.15
C 0.13 1.63 0.45
C -0.45 2.12 1.78
C -1.77 -2.60 -0.35
C 0.39 -0.01 -1.40
H -3.57 -1.53 -1.10
H -3.30 -3.05 -3.10
H 2.40 -0.16 -2.16
H 0.12 0.75 -2.14
H -0.16 -4.14 -0.53
H 1.84 0.81 1.42
H -1.44 0.37 -0.32
O -0.93 -2.77 2.07
H -0.59 1.27 2.45
O -2.60 -1.02 1.45
C -0.37 0.30 -0.11
C 1.85 2.95 1.40
H 2.22 -0.81 -0.55
N -2.67 -3.05 -2.31
C -1.01 -3.64 -0.96
H 0.89 2.83 3.35
C -1.60 -3.90 -2.17
C 0.63 3.09 2.33
C -2.79 -2.26 -1.21
H 0.66 -1.26 0.88
C 1.63 1.61 0.70
H -1.42 2.60 1.65
H 1.86 3.74 0.65
H 3.47 1.29 -0.40
H 0.27 4.12 2.35
C 2.39 1.33 -0.58

Rotational constants (GHz): 0.727, 0.255, 0.220